Conformers (computed, isolated molecules, atoms numbered as in the SMILES, hydrogens last, ±0.1 kcal/mol)

CC#CC[C@@H](C=O)c1ccccc1:

conformer: shape, relative energy (kcal/mol)
1: C3-C4-C5-C6 175°; C4-C5-C6-O7 5°; C4-C5-C8-C9 110°, 0.00
2: C3-C4-C5-C6 175°; C4-C5-C6-O7 4°; C4-C5-C8-C9 109°, 0.01
3: C3-C4-C5-C6 69°; C4-C5-C6-O7 17°; C4-C5-C8-C9 112°, 0.75
4: C3-C4-C5-C6 -70°; C4-C5-C6-O7 -13°; C4-C5-C8-C9 97°, 1.32
5: C3-C4-C5-C6 63°; C4-C5-C6-O7 -128°; C4-C5-C8-C9 141°, 1.59

CC(C)(C)C/C=C\C#N:

1: C1-C2-C5-C6 176°; C2-C5-C6-C7 107°, 0.00
2: C1-C2-C5-C6 179°; C2-C5-C6-C7 110°, 0.01
3: C1-C2-C5-C6 -63°; C2-C5-C6-C7 0°, 7.05

COC/C=C(\O)CCN:

1: C1-O2-C3-C4 72°; O2-C3-C4-C5 34°; C4-C5-O6-H16 -8°; C4-C5-C7-C8 -121°; C5-C7-C8-N9 61°; hydrogen bond O6-H···O2 1.86 Å, 0.00
2: C1-O2-C3-C4 179°; O2-C3-C4-C5 134°; C4-C5-O6-H16 -165°; C4-C5-C7-C8 129°; C5-C7-C8-N9 67°; hydrogen bond O6-H···N9 1.86 Å, 0.01
3: C1-O2-C3-C4 179°; O2-C3-C4-C5 2°; C4-C5-O6-H16 -1°; C4-C5-C7-C8 -110°; C5-C7-C8-N9 -70°; hydrogen bond O6-H···O2 1.79 Å, 1.12
4: C1-O2-C3-C4 -180°; O2-C3-C4-C5 0°; C4-C5-O6-H16 0°; C4-C5-C7-C8 -115°; C5-C7-C8-N9 -180°; hydrogen bond O6-H···O2 1.81 Å, 1.28
5: C1-O2-C3-C4 179°; O2-C3-C4-C5 0°; C4-C5-O6-H16 0°; C4-C5-C7-C8 0°; C5-C7-C8-N9 180°; hydrogen bond O6-H···O2 1.79 Å, 1.89

FC(F)(F)Oc1cc(Cl)c2c(c1)CCC2:

1: F1-C2-O5-C6 61°; C2-O5-C6-C7 180°, 0.00
2: F1-C2-O5-C6 180°; C2-O5-C6-C7 2°, 0.11

FC(F)(F)Oc1ccc2c(c1)CCN2:

1: F1-C2-O5-C6 60°; C2-O5-C6-C7 180°, 0.00
2: F1-C2-O5-C6 171°; C2-O5-C6-C7 21°, 0.00
3: F1-C2-O5-C6 61°; C2-O5-C6-C7 0°, 0.02
4: F1-C2-O5-C6 179°; C2-O5-C6-C7 -179°, 2.03

C#CC/C=N\C(=O)CC(C)C:

1: C2-C3-C4-N5 137°; C4-N5-C6-O7 75°; N5-C6-C8-C9 169°; C6-C8-C9-C10 -67°, 0.00
2: C2-C3-C4-N5 143°; C4-N5-C6-O7 72°; N5-C6-C8-C9 170°; C6-C8-C9-C10 -68°, 0.01
3: C2-C3-C4-N5 142°; C4-N5-C6-O7 70°; N5-C6-C8-C9 166°; C6-C8-C9-C10 -67°, 0.02
4: C2-C3-C4-N5 127°; C4-N5-C6-O7 78°; N5-C6-C8-C9 168°; C6-C8-C9-C10 -67°, 0.03
5: C2-C3-C4-N5 -128°; C4-N5-C6-O7 -76°; N5-C6-C8-C9 168°; C6-C8-C9-C10 -70°, 0.16